Deprotonation enthalpies (computed, isolated molecules, 298.15 K, ±0.5 kcal/mol):

Oc1cocc1S

ion formed,atom,deprotonation enthalpy (kcal/mol)
Oc1cocc1[S-],S,331.7
[O-]c1cocc1S,O,344.6

Sc1ccoc1

ion formed,atom,deprotonation enthalpy (kcal/mol)
[S-]c1ccoc1,S,341.0

Sc1cocc1S

ion formed,atom,deprotonation enthalpy (kcal/mol)
[S-]c1cocc1S,S,332.4

C#Cc1cscc1-c1ccccc1

ion formed,atom,deprotonation enthalpy (kcal/mol)
[C-]#Cc1cscc1-c1ccccc1,C,367.7

C#Cc1cscc1Br

ion formed,atom,deprotonation enthalpy (kcal/mol)
[C-]#Cc1cscc1Br,C,367.5

C#Cc1cscc1C

ion formed,atom,deprotonation enthalpy (kcal/mol)
[C-]#Cc1cscc1C,C,370.4

C#Cc1cscc1C#N

ion formed,atom,deprotonation enthalpy (kcal/mol)
[C-]#Cc1cscc1C#N,C,363.6